Electron affinities of radicals, calculated (gas phase, 298.15 K, from a machine-learned potential, ±1.9 kJ/mol)

radical: anion, electron affinity (kJ/mol)
N#C[CH]C=CCC#N: N#C[CH-]C=CCC#N, 200